Effects of one substituent, computed (gas phase, 298.15 K, machine-learned potential, ±0.03 eV)

Bond dissociation enthalpy

substituent: molecule | product | bond dissociation enthalpy (eV)
- methoxy: COCOC(=O)NCC(C)C | COCO[C]=O + CC(C)C[NH] | 4.385
- methyl: CCOC(=O)NCC(C)C | CCO[C]=O + CC(C)C[NH] | 4.400
- H: COC(=O)NCC(C)C | CO[C]=O + CC(C)C[NH] | 4.415
- methylthio: CSCOC(=O)NCC(C)C | CSCO[C]=O + CC(C)C[NH] | 4.439
- ethynyl: C#CCOC(=O)NCC(C)C | C#CCO[C]=O + CC(C)C[NH] | 4.445
- methoxycarbonyl: COC(=O)COC(=O)NCC(C)C | COC(=O)CO[C]=O + CC(C)C[NH] | 4.481
- chloro: CC(C)CNC(=O)OCCl | CC(C)C[NH] + O=[C]OCCl | 4.504
- nitro: CC(C)CNC(=O)OC[N+](=O)[O-] | CC(C)C[NH] + O=[C]OC[N+](=O)[O-] | 4.657

- phenyl: CS(=O)(=O)CC(CC=O)c1ccccc1 | CS(=O)(=O)C[CH]c1ccccc1 + [CH2]C=O | 3.011
- 4-pyridyl: CS(=O)(=O)CC(CC=O)c1ccncc1 | CS(=O)(=O)C[CH]c1ccncc1 + [CH2]C=O | 3.038
- propynyl: CC#CC(CC=O)CS(C)(=O)=O | CC#C[CH]CS(C)(=O)=O + [CH2]C=O | 3.056
- dimethylphosphino: CP(C)C(CC=O)CS(C)(=O)=O | CP(C)[CH]CS(C)(=O)=O + [CH2]C=O | 3.268
- hydroxy: CS(=O)(=O)CC(O)CC=O | CS(=O)(=O)C[CH]O + [CH2]C=O | 3.402
- methyl: CC(CC=O)CS(C)(=O)=O | C[CH]CS(C)(=O)=O + [CH2]C=O | 3.488
- bromo: CS(=O)(=O)CC(Br)CC=O | CS(=O)(=O)C[CH]Br + [CH2]C=O | 3.489
- H: CS(=O)(=O)CCCC=O | [CH2]CS(C)(=O)=O + [CH2]C=O | 3.603

Hydrolysis of the C(=O)-O bond with O

substituent: molecule | product | reaction enthalpy (eV)
- bromo: N#CC(O)C(=O)OCBr | N#CC(O)C(=O)O + OCBr | 0.013
- cyano: N#CCOC(=O)C(O)C#N | N#CC(O)C(=O)O + N#CCO | 0.052
- methoxy: COCOC(=O)C(O)C#N | COCO + N#CC(O)C(=O)O | 0.097
- acetamido: CC(=O)NCOC(=O)C(O)C#N | CC(=O)NCO + N#CC(O)C(=O)O | 0.136
- methylthio: CSCOC(=O)C(O)C#N | CSCO + N#CC(O)C(=O)O | 0.169
- hydroxymethyl: N#CC(O)C(=O)OCCO | N#CC(O)C(=O)O + OCCO | 0.219
- benzyl: N#CC(O)C(=O)OCCc1ccccc1 | N#CC(O)C(=O)O + OCCc1ccccc1 | 0.250
- dimethylamino: CN(C)COC(=O)C(O)C#N | CN(C)CO + N#CC(O)C(=O)O | 0.286